Computed conformers (isolated molecules, atoms numbered as in the SMILES, hydrogens last, ±0.4 kJ/mol):

c1nnsc1COC1CCCCC1

| conformer | shape | relative energy (kJ/mol) |
| --- | --- | --- |
| 1 | S4-C5-C6-O7 157°; C5-C6-O7-C8 -76°; C6-O7-C8-C9 158°; O7 on C8 equatorial | 0.00 |
| 2 | S4-C5-C6-O7 -32°; C5-C6-O7-C8 -179°; C6-O7-C8-C9 163°; O7 on C8 equatorial | 0.10 |
| 3 | S4-C5-C6-O7 -178°; C5-C6-O7-C8 175°; C6-O7-C8-C9 75°; O7 on C8 equatorial | 0.94 |
| 4 | S4-C5-C6-O7 176°; C5-C6-O7-C8 169°; C6-O7-C8-C9 -172°; O7 on C8 axial | 1.39 |
| 5 | S4-C5-C6-O7 158°; C5-C6-O7-C8 -77°; C6-O7-C8-C9 -80°; O7 on C8 axial | 1.77 |

Nc1nn[nH]c1CO[C@@H]([C@H]1OCCCS1)S(N)(=O)=O

| conformer | shape | relative energy (kJ/mol) |
| --- | --- | --- |
| 1 | H20-N1-C2-N3 -12°; N5-C6-C7-O8 67°; C6-C7-O8-C9 57°; C7-O8-C9-C10 80°; O8-C9-C10-O11 -86°; C9 on C10 equatorial; hydrogen bond N1-H···O11 2.17 Å | 0.00 |
| 2 | H20-N1-C2-N3 -145°; N5-C6-C7-O8 85°; C6-C7-O8-C9 156°; C7-O8-C9-C10 147°; O8-C9-C10-O11 171°; C9 on C10 equatorial; hydrogen bond N1-H···O18 2.16 Å | 7.56 |
| 3 | H20-N1-C2-N3 130°; N5-C6-C7-O8 -104°; C6-C7-O8-C9 54°; C7-O8-C9-C10 74°; O8-C9-C10-O11 -83°; C9 on C10 equatorial | 10.65 |
| 4 | H20-N1-C2-N3 -12°; N5-C6-C7-O8 89°; C6-C7-O8-C9 167°; C7-O8-C9-C10 -65°; O8-C9-C10-O11 -170°; C9 on C10 equatorial; hydrogen bond N17-H···O11 2.25 Å | 10.69 |
| 5 | H20-N1-C2-N3 -137°; N5-C6-C7-O8 41°; C6-C7-O8-C9 -153°; C7-O8-C9-C10 149°; O8-C9-C10-O11 174°; C9 on C10 equatorial | 12.02 |

CCc1nccc(OC)c1[C@@H](O)c1nncs1

| conformer | shape | relative energy (kJ/mol) |
| --- | --- | --- |
| 1 | C1-C2-C3-N4 96°; C6-C7-O8-C9 7°; C7-C10-C11-O12 -57°; C10-C11-O12-H29 52°; C10-C11-C13-N14 35° | 0.00 |
| 2 | C1-C2-C3-N4 0°; C6-C7-O8-C9 6°; C7-C10-C11-O12 -54°; C10-C11-O12-H29 52°; C10-C11-C13-N14 35° | 2.45 |
| 3 | C1-C2-C3-N4 -75°; C6-C7-O8-C9 2°; C7-C10-C11-O12 123°; C10-C11-O12-H29 152°; C10-C11-C13-N14 -147°; hydrogen bond O12-H···N14 2.16 Å | 2.58 |
| 4 | C1-C2-C3-N4 93°; C6-C7-O8-C9 3°; C7-C10-C11-O12 -47°; C10-C11-O12-H29 47°; C10-C11-C13-N14 102° | 3.14 |
| 5 | C1-C2-C3-N4 101°; C6-C7-O8-C9 0°; C7-C10-C11-O12 -68°; C10-C11-O12-H29 133°; C10-C11-C13-N14 -137°; hydrogen bond O12-H···N14 2.09 Å | 4.37 |

C=CC#CCN(C)C

| conformer | shape | relative energy (kJ/mol) |
| --- | --- | --- |
| 1 | C4-C5-N6-C7 -63° | 0.00 |
| 2 | C4-C5-N6-C7 64° | 3.85 |
| 3 | C4-C5-N6-C7 64° | 4.11 |